Computed positions (Å) and forces (eV/Å, ±0.009), distorted molecules. Atoms in the order of the SMILES, hydrogens last

## CN(C)/C=C/C=C/C=C/C#N

Energy above the relaxed shape: 1.510 eV

23
positions, forces
C 1.792 -2.639 -0.922 2.956 1.471 -0.411
N 0.669 -2.689 -0.137 -2.796 -2.739 0.325
C -0.194 -3.875 -0.333 0.734 1.043 -2.042
C -0.015 -1.589 0.126 -2.179 3.611 1.243
C 0.323 -0.274 -0.097 -0.462 -0.021 0.676
C -0.374 0.930 0.381 -3.095 -8.912 1.177
C -0.136 2.155 0.216 4.057 3.630 -2.288
C -0.971 3.129 0.681 0.357 6.171 0.282
C -0.693 4.532 0.575 1.538 -3.774 -1.416
C -1.521 5.533 1.033 -3.194 3.331 2.215
N -2.246 6.370 1.498 2.265 -2.520 -1.553
H 2.461 -1.898 -0.434 0.142 -0.630 -0.365
H 2.284 -3.583 -1.043 0.200 -0.549 0.450
H 1.676 -2.269 -1.924 -0.647 0.362 -0.778
H -0.633 -3.951 -1.375 0.625 0.135 1.031
H -0.962 -3.905 0.356 -1.772 0.545 1.352
H 0.355 -4.723 -0.082 1.222 -1.532 -0.157
H -0.997 -1.710 0.625 0.706 -0.361 -0.214
H 1.205 -0.102 -0.610 1.765 0.443 -1.020
H -1.324 0.592 0.898 0.883 0.792 -0.332
H 0.822 2.385 -0.322 -1.011 0.336 0.492
H -1.831 2.896 1.220 -1.350 -0.687 0.687
H 0.230 4.820 0.010 -0.946 -0.147 0.647

Bond to hydrogen, length, relaxed length, force on H away from its neighbour:
C1–H12 1.111 1.088 -0.495
C1–H13 1.071 1.087 0.525
C1–H14 1.074 1.096 0.920
C3–H15 1.133 1.095 -1.199
C3–H16 1.032 1.086 2.205
C3–H17 1.041 1.089 1.855
C4–H18 1.108 1.084 -0.683
C5–H19 1.035 1.081 2.084
C6–H20 1.133 1.087 -1.128
C7–H21 1.123 1.083 -1.030
C8–H22 1.041 1.085 1.624
C9–H23 1.120 1.082 -1.144

## C=C(/C=C/CN)[C@@H]1CO1

Energy above the relaxed shape: 0.335 eV

20
positions, forces
C -1.316 0.817 -2.222 0.002 -0.002 -0.024
C -0.729 0.663 -1.029 0.223 0.108 -0.271
C 0.141 -0.476 -0.741 -0.035 0.018 -0.013
C 0.668 -0.759 0.457 -0.016 0.019 0.036
C 1.540 -1.943 0.720 0.013 -0.026 0.021
N 2.796 -1.505 1.330 0.018 -0.024 0.008
C -0.941 1.658 0.056 1.326 -0.385 -1.071
C -2.184 1.649 0.733 -0.106 2.128 5.409
O -1.921 2.665 -0.174 -0.055 0.481 -1.149
H -1.955 1.666 -2.416 0.029 -0.010 -0.008
H -1.162 0.092 -3.010 -0.024 -0.023 0.007
H 0.347 -1.137 -1.577 -0.006 0.003 0.003
H 0.482 -0.115 1.310 0.006 -0.017 -0.013
H 1.046 -2.602 1.438 0.006 0.016 -0.009
H 1.667 -2.511 -0.207 -0.004 0.001 -0.006
H 3.334 -0.968 0.663 0.002 0.011 -0.008
H 3.360 -2.303 1.591 -0.017 0.014 -0.005
H -0.042 2.025 0.539 -0.123 -0.092 0.144
H -2.172 2.062 1.850 -0.100 -1.043 -2.229
H -2.962 0.979 0.585 -1.139 -1.174 -0.819

Bond to hydrogen, length, relaxed length, force on H away from its neighbour:
C1–H10 1.080 1.080 -0.024
C1–H11 1.082 1.082 0.007
C3–H12 1.085 1.085 -0.005
C4–H13 1.085 1.085 -0.021
C5–H14 1.093 1.093 -0.018
C5–H15 1.095 1.095 0.004
N6–H16 1.011 1.011 0.012
N6–H17 1.011 1.011 -0.022
C7–H18 1.085 1.085 -0.069
C8–H19 1.191 1.082 -2.453
C8–H20 1.037 1.082 1.729